# Conformers (computed, gas phase, atoms numbered as in the SMILES, hydrogens last, from a machine-learned potential, ±0.004 eV)

## NCc1cccc(NC(=O)CC(N)=O)c1

| conformer | shape | ΔE (eV) |
| --- | --- | --- |
| 1 | H16-N1-C2-C3 57°; N1-C2-C3-C4 -89°; C6-C7-N8-C9 -6°; C7-N8-C9-O10 1°; N8-C9-C11-C12 36°; hydrogen bond N8-H···O14 1.91 Å | 0.000 |
| 2 | H16-N1-C2-C3 -59°; N1-C2-C3-C4 -93°; C6-C7-N8-C9 1°; C7-N8-C9-O10 -1°; N8-C9-C11-C12 -38°; hydrogen bond N8-H···O14 1.92 Å | 0.001 |
| 3 | H16-N1-C2-C3 -65°; N1-C2-C3-C4 -39°; C6-C7-N8-C9 -175°; C7-N8-C9-O10 -2°; N8-C9-C11-C12 -39°; hydrogen bond N8-H···O14 1.94 Å | 0.001 |
| 4 | H16-N1-C2-C3 -175°; N1-C2-C3-C4 -150°; C6-C7-N8-C9 2°; C7-N8-C9-O10 -1°; N8-C9-C11-C12 -36°; hydrogen bond N8-H···O14 1.92 Å | 0.001 |
| 5 | H16-N1-C2-C3 66°; N1-C2-C3-C4 39°; C6-C7-N8-C9 -171°; C7-N8-C9-O10 -2°; N8-C9-C11-C12 -38°; hydrogen bond N8-H···O14 1.93 Å | 0.001 |

## C[C@H](O)[S@@](C)=O

| conformer | shape | ΔE (eV) |
| --- | --- | --- |
| 1 | C1-C2-O3-H11 -165°; C1-C2-S4-C5 55°; hydrogen bond O3-H···O6 2.07 Å | 0.000 |
| 2 | C1-C2-O3-H11 -40°; C1-C2-S4-C5 -170° | 0.124 |
| 3 | C1-C2-O3-H11 -70°; C1-C2-S4-C5 -48° | 0.127 |
| 4 | C1-C2-O3-H11 -42°; C1-C2-S4-C5 80° | 0.300 |

## O=Cc1ccc2cc(C=O)oc2c1

| conformer | shape | ΔE (eV) |
| --- | --- | --- |
| 1 | O1-C2-C3-C4 0°; C7-C8-C9-O10 0° | 0.000 |
| 2 | O1-C2-C3-C4 179°; C7-C8-C9-O10 179° | 0.032 |

## CSc1cc(C)nc(CN)c1

| conformer | shape | ΔE (eV) |
| --- | --- | --- |
| 1 | C1-S2-C3-C4 178°; N7-C8-C9-N10 51°; C8-C9-N10-H21 63° | 0.000 |
| 2 | C1-S2-C3-C4 0°; N7-C8-C9-N10 -53°; C8-C9-N10-H21 -62° | 0.001 |
| 3 | C1-S2-C3-C4 -180°; N7-C8-C9-N10 -160°; C8-C9-N10-H21 -171° | 0.007 |
| 4 | C1-S2-C3-C4 2°; N7-C8-C9-N10 52°; C8-C9-N10-H21 62° | 0.011 |
| 5 | C1-S2-C3-C4 -2°; N7-C8-C9-N10 166°; C8-C9-N10-H21 -73° | 0.035 |